# Electron affinities of radicals, calculated (isolated molecules, 298.15 K, ±0.4 kcal/mol)

radical	anion	electron affinity (kcal/mol)
C[N]C1CCNC1	C[N-]C1CCNC1	22.6
CNC1CC[N]C1	CNC1CC[N-]C1	19.0